Calculated reaction enthalpies from bond strengths (gas phase, 298.15 K, bond dissociation enthalpies in kJ/mol, machine-learned potential, ±1.8 kJ/mol)

C=CCCBr + CCl -> C=C(C)CCBr + Cl: ΔH -45.3 kJ/mol
  broken: C-H in C=CCCBr 452.6, C-Cl in CCl 349.7
  formed: C-C in C=C(C)CCBr 416.5, H-Cl in Cl 431.1